# Reaction energies (computed, gas phase, 298.15 K, ±0.03 eV)

{"reaction": "O=CN1CC(C2CC2)CC1=O + hydrogen, [H][H] -> CCCC1CC(=O)N(C=O)C1", "type": "opening of the three-membered ring with hydrogen", "reaction_enthalpy_ev": -1.564, "delta_g_ev": -1.228}
{"reaction": "O=CN1CC(C2CC2)CC1=O + hydrogen, [H][H] -> CC(C)C1CC(=O)N(C=O)C1", "type": "opening of the three-membered ring with hydrogen", "reaction_enthalpy_ev": -1.640, "delta_g_ev": -1.284}
{"reaction": "CC(=C=O)S(C)=O + methane, C -> ethane, CC + CS(=O)C=C=O", "type": "exchange of groups with methane", "reaction_enthalpy_ev": 0.180, "delta_g_ev": 0.156}
{"reaction": "CC(=C=O)S(C)=O + chlorine, ClCl -> CS(=O)C(=C=O)CCl + hydrogen chloride, Cl", "type": "chlorination of a saturated carbon", "reaction_enthalpy_ev": -1.179, "delta_g_ev": -1.146}
{"reaction": "NCC#Cc1nnsn1 + chlorine, ClCl -> NC(Cl)C#Cc1nnsn1 + hydrogen chloride, Cl", "type": "chlorination of a saturated carbon", "reaction_enthalpy_ev": -1.294, "delta_g_ev": -1.259}
{"reaction": "NCC#Cc1nnsn1 + hydrogen, [H][H] -> NCC=Cc1nnsn1", "type": "hydrogenation of the C#C bond to C=C", "reaction_enthalpy_ev": -1.977, "delta_g_ev": -1.561}
{"reaction": "C=CC(CC)OC(=O)CSC + water, O -> CCC(CCO)OC(=O)CSC", "type": "addition of water to the C=C bond", "reaction_enthalpy_ev": -0.436, "delta_g_ev": 0.084}
{"reaction": "C=CC(CC)OC(=O)CSC + hydrogen peroxide, OO -> C=CC(CC)OC(=O)CS(C)=O + water, O", "type": "oxidation of the sulfur atom with hydrogen peroxide", "reaction_enthalpy_ev": -2.206, "delta_g_ev": -2.114}